# Bond dissociation enthalpy by substituent (calculated, gas phase, 298.15 K, ±3 kJ/mol)

substituent,molecule,product,bond dissociation enthalpy (kJ/mol)
H,c1ccc(Cc2ccccn2)cc1 (2-benzylpyridine),[c]1cccnc1Cc1ccccc1 + [H],472.0
tert-butyl,CC(C)(C)c1cccc(Cc2ccccc2)n1,CC(C)(C)c1cc[c]c(Cc2ccccc2)n1 + [H],473.3
ethyl,CCc1cccc(Cc2ccccc2)n1,CCc1cc[c]c(Cc2ccccc2)n1 + [H],473.5
aminomethyl,NCc1cccc(Cc2ccccc2)n1,NCc1cc[c]c(Cc2ccccc2)n1 + [H],473.7
formyl,O=Cc1cccc(Cc2ccccc2)n1,O=Cc1cc[c]c(Cc2ccccc2)n1 + [H],474.0
methylsulfonyl,CS(=O)(=O)c1cccc(Cc2ccccc2)n1,CS(=O)(=O)c1cc[c]c(Cc2ccccc2)n1 + [H],474.8
methylthio,CSc1cccc(Cc2ccccc2)n1,CSc1cc[c]c(Cc2ccccc2)n1 + [H],475.8
hydroxymethyl,OCc1cccc(Cc2ccccc2)n1,OCc1cc[c]c(Cc2ccccc2)n1 + [H],475.9
bromo,Brc1cccc(Cc2ccccc2)n1,Brc1cc[c]c(Cc2ccccc2)n1 + [H],476.3
nitro,O=[N+]([O-])c1cccc(Cc2ccccc2)n1,O=[N+]([O-])c1cc[c]c(Cc2ccccc2)n1 + [H],477.0
carboxy,O=C(O)c1cccc(Cc2ccccc2)n1,O=C(O)c1cc[c]c(Cc2ccccc2)n1 + [H],477.3
dimethylamino,CN(C)c1cccc(Cc2ccccc2)n1,CN(C)c1cc[c]c(Cc2ccccc2)n1 + [H],477.9

substituent,molecule,product,bond dissociation enthalpy (kJ/mol)
methylsulfonyl,CS(=O)(=O)CCCC#N,[CH2]CS(C)(=O)=O + [CH2]C#N,345.3
chloro,N#CCCCCl,[CH2]C#N + [CH2]CCl,348.0
nitro,N#CCCC[N+](=O)[O-],[CH2]C#N + [CH2]C[N+](=O)[O-],348.4
ethyl,CCCCCC#N,[CH2]CCC + [CH2]C#N,349.3
methyl,CCCCC#N,[CH2]CC + [CH2]C#N,349.5
benzyl,N#CCCCCc1ccccc1,[CH2]C#N + [CH2]CCc1ccccc1,350.7
aminomethyl,N#CCCCCN,[CH2]C#N + [CH2]CCN,351.8
methoxycarbonyl,COC(=O)CCCC#N,[CH2]CC(=O)OC + [CH2]C#N,353.2
acetoxy,CC(=O)OCCCC#N,[CH2]COC(C)=O + [CH2]C#N,353.2
ethynyl,C#CCCCC#N,C#CC[CH2] + [CH2]C#N,354.0
acetyl,CC(=O)CCCC#N,[CH2]CC(C)=O + [CH2]C#N,354.1
carbamoyl,N#CCCCC(N)=O,[CH2]C#N + [CH2]CC(N)=O,356.2

substituent,molecule,product,bond dissociation enthalpy (kJ/mol)
amino,CC(C)(C)c1cccc(S(=O)(=O)NCN)c1,CC(C)(C)c1c[c]cc(S(=O)(=O)NCN)c1 + [H],471.1
isopropyl,CC(C)CNS(=O)(=O)c1cccc(C(C)(C)C)c1,CC(C)CNS(=O)(=O)c1c[c]cc(C(C)(C)C)c1 + [H],471.6
ethynyl,C#CCNS(=O)(=O)c1cccc(C(C)(C)C)c1,C#CCNS(=O)(=O)c1c[c]cc(C(C)(C)C)c1 + [H],471.8
H,CNS(=O)(=O)c1cccc(C(C)(C)C)c1,CNS(=O)(=O)c1c[c]cc(C(C)(C)C)c1 + [H],471.9
hydroxymethyl,CC(C)(C)c1cccc(S(=O)(=O)NCCO)c1,CC(C)(C)c1c[c]cc(S(=O)(=O)NCCO)c1 + [H],472.0
methylthio,CSCNS(=O)(=O)c1cccc(C(C)(C)C)c1,CSCNS(=O)(=O)c1c[c]cc(C(C)(C)C)c1 + [H],472.0
carboxy,CC(C)(C)c1cccc(S(=O)(=O)NCC(=O)O)c1,CC(C)(C)c1c[c]cc(S(=O)(=O)NCC(=O)O)c1 + [H],472.0
carbamoyl,CC(C)(C)c1cccc(S(=O)(=O)NCC(N)=O)c1,CC(C)(C)c1c[c]cc(S(=O)(=O)NCC(N)=O)c1 + [H],472.3
chloro,CC(C)(C)c1cccc(S(=O)(=O)NCCl)c1,CC(C)(C)c1c[c]cc(S(=O)(=O)NCCl)c1 + [H],472.5
hydroxy,CC(C)(C)c1cccc(S(=O)(=O)NCO)c1,CC(C)(C)c1c[c]cc(S(=O)(=O)NCO)c1 + [H],472.5
methoxy,COCNS(=O)(=O)c1cccc(C(C)(C)C)c1,COCNS(=O)(=O)c1c[c]cc(C(C)(C)C)c1 + [H],472.5
bromo,CC(C)(C)c1cccc(S(=O)(=O)NCBr)c1,CC(C)(C)c1c[c]cc(S(=O)(=O)NCBr)c1 + [H],472.6